Calculated geometry (gas phase, Å, at the energy minimum)

31
C15H13NO2
N -2.5462 -1.3049 4.9295
C -0.4171 -0.9434 3.7556
H 2.8375 0.3948 -0.8472
C 1.4529 0.8235 -4.4194
C -1.1586 1.2637 -1.0152
C 1.0568 0.5634 -2.0395
C 0.1064 0.4565 -0.9072
C 0.4131 -0.3222 0.1481
O -1.9072 -1.4223 5.9652
C -2.4922 -0.9460 2.4999
H -0.4850 0.8204 -3.5170
C 0.5792 0.7489 -3.3408
C 0.2779 -0.7066 2.5809
C -1.7982 -1.0525 3.6943
H 1.0604 0.9543 -5.4180
C -0.3870 -0.5616 1.3554
C 2.8244 0.7325 -4.2160
H -2.3098 -0.6578 0.3952
H 1.3702 -0.8311 0.1361
H -1.9133 0.7521 -1.6160
H -1.5891 1.4603 -0.0369
H 1.3558 -0.6222 2.6088
H -3.5643 -1.0624 2.4939
H -0.9506 2.2157 -1.5013
O -3.7638 -1.3821 4.8500
H 0.0859 -1.0450 4.7040
C 3.3147 0.5707 -2.9241
C 2.4409 0.4891 -1.8485
H 4.3806 0.5204 -2.7519
H 3.5055 0.7982 -5.0523
C -1.7798 -0.7043 1.3342

Structure: C/C(=C\c1ccc([N+](=O)[O-])cc1)c1ccccc1

29
C13H16
C 0.9401 -0.6758 1.5984
C -1.4067 1.1531 2.7036
H 3.2950 -2.5979 -2.2152
C -0.2538 -0.2443 0.7964
H 2.1243 0.9259 -4.3445
C 0.9953 0.4702 -2.5821
C 0.8171 -0.3860 -1.4897
H -3.2048 2.4986 2.4075
H 3.6232 -1.0324 -4.1048
H -0.7601 1.9679 2.3763
H 0.8261 -1.7066 1.9420
H 1.8652 -0.6049 1.0330
C -0.2722 -0.1096 -0.5386
H 0.3388 1.3236 -2.6927
C 1.6567 -1.4990 -1.3807
C -2.8878 1.4589 2.3958
H 1.5046 -2.2037 -0.5760
C 2.6612 -1.7279 -2.3142
H -1.8081 -0.8780 2.0932
C -2.6944 0.7807 1.0228
H -3.5499 0.8761 3.0341
H -1.1401 0.8632 3.7176
H -2.3805 1.5117 0.2779
C -1.4721 0.0482 1.6146
C 2.0008 0.2464 -3.5129
H 1.0298 -0.0528 2.4893
H -1.1833 0.2661 -0.9909
H -3.5071 0.1814 0.6187
C 2.8428 -0.8530 -3.3790

Structure: C/C(=C\c1ccccc1)C1CCC1

25
C11H12O2
C 1.0839 -0.7559 -0.1506
C 1.4693 -0.4609 1.1602
H -3.2070 4.2010 -1.2427
C -2.2363 2.6674 -0.8065
C 1.7271 -1.8065 -0.8131
H -1.1048 -0.6471 1.4695
O -3.1374 3.3020 -1.5873
H 3.1782 -3.3786 -0.7012
H 3.8235 -2.8560 1.6332
C 2.4488 -1.2142 1.7979
H -2.6949 -0.0840 0.9429
H -3.0119 0.7837 -1.3401
C 0.0595 0.0232 -0.8650
O -1.6916 3.2049 0.1200
C -1.1135 0.4569 -0.3810
H 1.4509 -2.0330 -1.8349
H 1.0186 0.3785 1.6705
H 0.2850 0.2396 -1.9048
H -1.5520 1.0583 1.6297
C -1.6356 0.1747 0.9963
C 2.7004 -2.5641 -0.1752
C 3.0622 -2.2720 1.1361
H 2.7398 -0.9679 2.8095
H -1.6370 1.3017 -2.2908
C -2.0251 1.2484 -1.2726

Structure: C/C(=C\c1ccccc1)CC(=O)O

30
C15H14O
C 2.2354 2.2099 1.0965
C 2.0684 3.5891 1.1708
O -0.4672 -1.0941 0.8286
H 1.2914 0.2997 0.9279
C 1.1391 1.3654 0.9770
C -1.5415 -0.2326 0.6892
C 0.6965 -2.9323 -0.0579
H -3.6662 -0.2002 0.4625
H -3.0358 -1.5730 1.3912
H -2.2982 1.6684 0.7457
H 1.2915 -3.8082 -3.2809
C -0.1600 1.8907 0.9259
H -0.8975 -0.4517 -1.7410
H -2.8621 -1.5472 -0.3583
C -2.8568 -0.9217 0.5352
C -0.3109 3.2817 1.0025
C 0.1586 -2.0962 -2.6537
C -0.3291 -1.3569 -1.5794
H 0.6393 5.1930 1.1802
H 1.7715 -4.5430 -0.9623
H 2.9276 4.2380 1.2637
C 1.1828 -3.6541 -1.1389
H 3.2287 1.7848 1.1319
H -0.0490 -1.7629 -3.6607
C -1.3810 1.0931 0.7833
C -0.0601 -1.7871 -0.2854
H -1.3072 3.7034 0.9643
C 0.9137 -3.2426 -2.4418
C 0.7863 4.1234 1.1240
H 0.8915 -3.2369 0.9602

Structure: C/C(=C/c1ccccc1)Oc1ccccc1

31
C15H13NO2
H 0.6340 -0.8076 -3.6536
H -2.3840 -0.2754 -2.1746
C -1.1294 1.5373 0.3719
C 0.6312 -1.1505 0.4656
C -0.3845 -0.6502 -1.7645
C 2.9230 -0.6679 0.9066
H -1.0574 -1.3067 -3.6943
H 4.0676 0.2057 -0.6717
C -3.6392 1.0557 1.4645
O 3.8779 -1.1140 2.9555
O 5.1294 -0.2413 1.4182
H 0.1721 -2.3475 -2.9543
C 0.7682 -0.6439 -0.8310
H 1.6130 -1.5524 2.3452
H -3.1009 2.5050 2.9556
H -3.9019 -0.3310 -0.1506
C 2.0175 -0.1694 -1.2407
H -0.1602 1.7436 -0.0601
C -2.7878 1.9749 2.0675
H -4.6184 0.8677 1.8816
H -0.3289 -1.5297 0.7853
C -3.2349 0.3803 0.3194
C -0.1517 -1.3150 -3.0921
N 4.0630 -0.6753 1.8298
C -1.5352 2.2181 1.5124
H 2.1428 0.2215 -2.2407
C 3.1015 -0.1696 -0.3737
C -1.9688 0.5962 -0.2327
C -1.5869 -0.1383 -1.4509
H -0.8755 2.9455 1.9641
C 1.7043 -1.1658 1.3426

Structure: C/C(=C/c1ccccc1)c1ccc([N+](=O)[O-])cc1